**Computed isomers (gas phase, 298.15 K, ±1.1 kJ/mol)**

C13H11F3O

isomer: relative enthalpy (kJ/mol)
- O=C/C=C(/c1ccc(C(F)(F)F)cc1)C1CC1: 0.0
- O=C/C=C(\c1ccc(C(F)(F)F)cc1)C1CC1: 0.2

C8H13NO3S

- C=C(CO/C=C\NC(C)=O)[S@@](C)=O: 0.0
- C=C(CO/C=C/NC(C)=O)[S@@](C)=O: 19.7

C12H11NO2

- CO/C=C/C(=O)Cc1ccc(C#N)cc1: 0.0
- CO/C=C\C(=O)Cc1ccc(C#N)cc1: 11.6

C14H26SSi

- C[C@@H]1CC[C@@H]2[C@@H](C1)S[C@@]1([Si](C)(C)C)CC[C@@H]21: 0.0
- C[C@@H]1CC[C@@H]2[C@H]3CC[C@@]3([Si](C)(C)C)S[C@@H]2C1: 1.6
- C[C@@H]1CC[C@@H]2[C@H]3CC[C@]3([Si](C)(C)C)S[C@@H]2C1: 103.4
- C[C@@H]1CC[C@@H]2[C@H](C1)S[C@@]1([Si](C)(C)C)CC[C@H]21: 120.4